Calculated conformers of CS(=O)(=O)c1cc(C#CCl)ccn1 (isolated molecules, atoms numbered as in the SMILES, hydrogens last, ±0.1 kcal/mol):

conformer: shape, ΔE (kcal/mol)
1: C1-S2-C5-C6 135°, 0.00
2: C1-S2-C5-C6 0°, 5.57